Enthalpies of homolysis, computed (isolated molecules, 298.15 K, some bonds left out, ±3 kJ/mol)

COC(=O)c1ccc2cc(C(=O)OC)oc2c1:

| bond | radicals formed | enthalpy of homolysis (kJ/mol) |
| --- | --- | --- |
| C-O | [CH3] + COC(=O)c1cc2ccc(C([O])=O)cc2o1 | 368 |
| C-O | C[O] + COC(=O)c1cc2ccc([C]=O)cc2o1 | 421 |
| C-C | CO[C]=O + COC(=O)c1cc2cc[c]cc2o1 | 452 |
| C-C | COC(=O)c1ccc2c[c]oc2c1 + CO[C]=O | 471 |
| C-O | COC(=O)c1ccc2cc([C]=O)oc2c1 + C[O] | 420 |
| C-O | COC(=O)c1ccc2cc(C([O])=O)oc2c1 + [CH3] | 374 |
| C-H | [CH2]OC(=O)c1ccc2cc(C(=O)OC)oc2c1 + [H] | 415 |
| C-H | COC(=O)c1[c]cc2cc(C(=O)OC)oc2c1 + [H] | 479 |
| C-H | COC(=O)c1c[c]c2cc(C(=O)OC)oc2c1 + [H] | 477 |
| C-H | COC(=O)c1ccc2[c]c(C(=O)OC)oc2c1 + [H] | 507 |
| C-H | COC(=O)c1[c]c2oc(C(=O)OC)cc2cc1 + [H] | 487 |

COC(=O)c1ccc2cc(C(C)=O)oc2c1:

| bond | radicals formed | enthalpy of homolysis (kJ/mol) |
| --- | --- | --- |
| C-O | [CH3] + CC(=O)c1cc2ccc(C([O])=O)cc2o1 | 368 |
| C-O | C[O] + CC(=O)c1cc2ccc([C]=O)cc2o1 | 421 |
| C-C | CO[C]=O + CC(=O)c1cc2cc[c]cc2o1 | 453 |
| C-C | COC(=O)c1ccc2c[c]oc2c1 + C[C]=O | 441 |
| C-C | COC(=O)c1ccc2cc([C]=O)oc2c1 + [CH3] | 366 |
| C-H | [CH2]OC(=O)c1ccc2cc(C(C)=O)oc2c1 + [H] | 415 |
| C-H | COC(=O)c1[c]cc2cc(C(C)=O)oc2c1 + [H] | 478 |
| C-H | COC(=O)c1c[c]c2cc(C(C)=O)oc2c1 + [H] | 477 |
| C-H | COC(=O)c1ccc2[c]c(C(C)=O)oc2c1 + [H] | 508 |
| C-H | [CH2]C(=O)c1cc2ccc(C(=O)OC)cc2o1 + [H] | 401 |
| C-H | COC(=O)c1[c]c2oc(C(C)=O)cc2cc1 + [H] | 486 |

COC(=O)c1ccc2cc(C(F)(F)F)oc2c1:

| bond | radicals formed | enthalpy of homolysis (kJ/mol) |
| --- | --- | --- |
| C-O | [CH3] + [O]C(=O)c1ccc2cc(C(F)(F)F)oc2c1 | 369 |
| C-O | C[O] + O=[C]c1ccc2cc(C(F)(F)F)oc2c1 | 422 |
| C-C | CO[C]=O + FC(F)(F)c1cc2cc[c]cc2o1 | 452 |
| C-C | COC(=O)c1ccc2c[c]oc2c1 + F[C](F)F | 478 |
| C-F | COC(=O)c1ccc2cc([C](F)F)oc2c1 + [F] | 487 |
| C-H | [CH2]OC(=O)c1ccc2cc(C(F)(F)F)oc2c1 + [H] | 416 |
| C-H | COC(=O)c1[c]cc2cc(C(F)(F)F)oc2c1 + [H] | 479 |
| C-H | COC(=O)c1c[c]c2cc(C(F)(F)F)oc2c1 + [H] | 478 |
| C-H | COC(=O)c1ccc2[c]c(C(F)(F)F)oc2c1 + [H] | 508 |
| C-H | COC(=O)c1[c]c2oc(C(F)(F)F)cc2cc1 + [H] | 488 |

COC(=O)c1ccc2cc(C)oc2c1:

| bond | radicals formed | enthalpy of homolysis (kJ/mol) |
| --- | --- | --- |
| C-O | [CH3] + Cc1cc2ccc(C([O])=O)cc2o1 | 365 |
| C-O | C[O] + Cc1cc2ccc([C]=O)cc2o1 | 419 |
| C-C | CO[C]=O + Cc1cc2cc[c]cc2o1 | 455 |
| C-C | COC(=O)c1ccc2c[c]oc2c1 + [CH3] | 476 |
| C-H | [CH2]OC(=O)c1ccc2cc(C)oc2c1 + [H] | 414 |
| C-H | COC(=O)c1[c]cc2cc(C)oc2c1 + [H] | 478 |
| C-H | COC(=O)c1c[c]c2cc(C)oc2c1 + [H] | 475 |
| C-H | COC(=O)c1ccc2[c]c(C)oc2c1 + [H] | 503 |
| C-H | [CH2]c1cc2ccc(C(=O)OC)cc2o1 + [H] | 363 |
| C-H | COC(=O)c1[c]c2oc(C)cc2cc1 + [H] | 485 |

COC(=O)c1ccc2cc(CO)oc2c1:

| bond | radicals formed | enthalpy of homolysis (kJ/mol) |
| --- | --- | --- |
| C-O | [CH3] + [O]C(=O)c1ccc2cc(CO)oc2c1 | 366 |
| C-O | C[O] + O=[C]c1ccc2cc(CO)oc2c1 | 420 |
| C-C | CO[C]=O + OCc1cc2cc[c]cc2o1 | 454 |
| C-C | COC(=O)c1ccc2c[c]oc2c1 + [CH2]O | 452 |
| C-O | [CH2]c1cc2ccc(C(=O)OC)cc2o1 + [OH] | 322 |
| C-H | [CH2]OC(=O)c1ccc2cc(CO)oc2c1 + [H] | 415 |
| C-H | COC(=O)c1[c]cc2cc(CO)oc2c1 + [H] | 478 |
| C-H | COC(=O)c1c[c]c2cc(CO)oc2c1 + [H] | 476 |
| C-H | COC(=O)c1ccc2[c]c(CO)oc2c1 + [H] | 504 |
| C-H | COC(=O)c1ccc2cc([CH]O)oc2c1 + [H] | 332 |
| O-H | COC(=O)c1ccc2cc(C[O])oc2c1 + [H] | 444 |
| C-H | COC(=O)c1[c]c2oc(CO)cc2cc1 + [H] | 485 |

COC(=O)c1ccc2cc(Cl)oc2c1:

| bond | radicals formed | enthalpy of homolysis (kJ/mol) |
| --- | --- | --- |
| C-O | [CH3] + [O]C(=O)c1ccc2cc(Cl)oc2c1 | 367 |
| C-O | C[O] + O=[C]c1ccc2cc(Cl)oc2c1 | 421 |
| C-C | CO[C]=O + Clc1cc2cc[c]cc2o1 | 454 |
| C-Cl | COC(=O)c1ccc2c[c]oc2c1 + [Cl] | 423 |
| C-H | [CH2]OC(=O)c1ccc2cc(Cl)oc2c1 + [H] | 415 |
| C-H | COC(=O)c1[c]cc2cc(Cl)oc2c1 + [H] | 478 |
| C-H | COC(=O)c1c[c]c2cc(Cl)oc2c1 + [H] | 477 |
| C-H | COC(=O)c1ccc2[c]c(Cl)oc2c1 + [H] | 509 |
| C-H | COC(=O)c1[c]c2oc(Cl)cc2cc1 + [H] | 487 |

COC(=O)c1ccc2cc(N(C)C)oc2c1:

| bond | radicals formed | enthalpy of homolysis (kJ/mol) |
| --- | --- | --- |
| C-O | [CH3] + CN(C)c1cc2ccc(C([O])=O)cc2o1 | 362 |
| C-O | C[O] + CN(C)c1cc2ccc([C]=O)cc2o1 | 418 |
| C-C | CO[C]=O + CN(C)c1cc2cc[c]cc2o1 | 458 |
| C-N | COC(=O)c1ccc2c[c]oc2c1 + C[N]C | 448 |
| C-N | C[N]c1cc2ccc(C(=O)OC)cc2o1 + [CH3] | 265 |
| C-H | [CH2]OC(=O)c1ccc2cc(N(C)C)oc2c1 + [H] | 414 |
| C-H | COC(=O)c1[c]cc2cc(N(C)C)oc2c1 + [H] | 476 |
| C-H | COC(=O)c1c[c]c2cc(N(C)C)oc2c1 + [H] | 475 |
| C-H | COC(=O)c1ccc2[c]c(N(C)C)oc2c1 + [H] | 505 |
| C-H | [CH2]N(C)c1cc2ccc(C(=O)OC)cc2o1 + [H] | 385 |
| C-H | COC(=O)c1[c]c2oc(N(C)C)cc2cc1 + [H] | 484 |

COC(=O)c1ccc2cc(N)oc2c1:

| bond | radicals formed | enthalpy of homolysis (kJ/mol) |
| --- | --- | --- |
| C-O | [CH3] + Nc1cc2ccc(C([O])=O)cc2o1 | 363 |
| C-O | C[O] + Nc1cc2ccc([C]=O)cc2o1 | 418 |
| C-C | CO[C]=O + Nc1cc2cc[c]cc2o1 | 458 |
| C-N | COC(=O)c1ccc2c[c]oc2c1 + [NH2] | 475 |
| C-H | [CH2]OC(=O)c1ccc2cc(N)oc2c1 + [H] | 414 |
| C-H | COC(=O)c1[c]cc2cc(N)oc2c1 + [H] | 477 |
| C-H | COC(=O)c1c[c]c2cc(N)oc2c1 + [H] | 476 |
| C-H | COC(=O)c1ccc2[c]c(N)oc2c1 + [H] | 507 |
| N-H | COC(=O)c1ccc2cc([NH])oc2c1 + [H] | 339 |
| C-H | COC(=O)c1[c]c2oc(N)cc2cc1 + [H] | 485 |